Calculated conformers (isolated molecules, atoms numbered as in the SMILES, hydrogens last, ±0.4 kJ/mol)

C1COCC[C@H](SCc2nnn[nH]2)C1:

conformer: shape, energy above the lowest (kJ/mol)
- 1: C5-C6-S7-C8 168°; C6-S7-C8-C9 -57°; S7-C8-C9-N10 129°, 0.00
- 2: C5-C6-S7-C8 73°; C6-S7-C8-C9 62°; S7-C8-C9-N10 -136°, 2.73
- 3: C5-C6-S7-C8 178°; C6-S7-C8-C9 85°; S7-C8-C9-N10 -130°, 3.75
- 4: C5-C6-S7-C8 -49°; C6-S7-C8-C9 -66°; S7-C8-C9-N10 129°, 3.76
- 5: C5-C6-S7-C8 146°; C6-S7-C8-C9 66°; S7-C8-C9-N10 -117°, 4.03

O=NOCCCCc1ccccc1:

- 1: O1-N2-O3-C4 -177°; N2-O3-C4-C5 94°; O3-C4-C5-C6 60°; C4-C5-C6-C7 180°; C5-C6-C7-C8 -63°, 0.00
- 2: O1-N2-O3-C4 -177°; N2-O3-C4-C5 95°; O3-C4-C5-C6 61°; C4-C5-C6-C7 -178°; C5-C6-C7-C8 62°, 0.68
- 3: O1-N2-O3-C4 -177°; N2-O3-C4-C5 100°; O3-C4-C5-C6 72°; C4-C5-C6-C7 -70°; C5-C6-C7-C8 -61°, 1.29
- 4: O1-N2-O3-C4 177°; N2-O3-C4-C5 -95°; O3-C4-C5-C6 -175°; C4-C5-C6-C7 -180°; C5-C6-C7-C8 64°, 1.31
- 5: O1-N2-O3-C4 177°; N2-O3-C4-C5 -95°; O3-C4-C5-C6 -61°; C4-C5-C6-C7 178°; C5-C6-C7-C8 -179°, 1.57

NC[C@H]1C(=O)N[C@@H]1c1cccs1:

- 1: H13-N1-C2-C3 74°; N1-C2-C3-C4 -44°; N6-C7-C8-C9 148°, 0.00
- 2: H13-N1-C2-C3 -52°; N1-C2-C3-C4 68°; N6-C7-C8-C9 148°, 5.41
- 3: H13-N1-C2-C3 -59°; N1-C2-C3-C4 73°; N6-C7-C8-C9 -21°, 7.59
- 4: H13-N1-C2-C3 176°; N1-C2-C3-C4 -164°; N6-C7-C8-C9 -10°, 7.70
- 5: H13-N1-C2-C3 -60°; N1-C2-C3-C4 -44°; N6-C7-C8-C9 -18°, 8.96